# Bonds broken and formed, calculated (gas phase, 298.15 K, bond dissociation enthalpies in kJ/mol, from a machine-learned potential, ±1.9 kJ/mol)

C1=CC(C2CO2)C1 + water, O -> OC1=CCC1C1CO1 + hydrogen, [H][H]
Broken: C-H in C1=CC(C2CO2)C1 467.4, O-H in water, O 496.4
Formed: C-O in OC1=CCC1C1CO1 483.2, H-H in hydrogen, [H][H] 435.4
ΔH = 963.8 - 918.6 = 45.2 kJ/mol

C1=CCC1 + chlorine, ClCl -> hydrogen chloride, Cl + ClC1C=CC1
Broken: H-C in C1=CCC1 380.1, Cl-Cl in chlorine, ClCl 242.0
Formed: H-Cl in hydrogen chloride, Cl 431.1, C-Cl in ClC1C=CC1 319.9
ΔH = 622.1 - 751.0 = -128.9 kJ/mol

C=C(C)C1=CC(C#N)C1 + hydrogen, [H][H] -> propene, C=CC + N#CC1C=CC1
Broken: C-C in C=C(C)C1=CC(C#N)C1 497.2, H-H in hydrogen, [H][H] 435.4
Formed: C-H in propene, C=CC 450.4, C-H in N#CC1C=CC1 474.1
ΔH = 932.6 - 924.5 = 8.1 kJ/mol

C=C(C)C1C=C(Br)C1 + hydrogen chloride, Cl -> C=C(C)C1C=C(Br)C1Cl + hydrogen, [H][H]
Broken: C-H in C=C(C)C1C=C(Br)C1 386.3, Cl-H in hydrogen chloride, Cl 431.1
Formed: C-Cl in C=C(C)C1C=C(Br)C1Cl 322.4, H-H in hydrogen, [H][H] 435.4
ΔH = 817.4 - 757.8 = 59.6 kJ/mol

C=CC1C=CC1 + chloromethane, CCl -> methane, C + C=CC1C=CC1Cl
Broken: H-C in C=CC1C=CC1 379.2, C-Cl in chloromethane, CCl 349.7
Formed: H-C in methane, C 438.0, C-Cl in C=CC1C=CC1Cl 318.4
ΔH = 728.9 - 756.4 = -27.5 kJ/mol